Computed electron affinities of radicals (isolated molecules, 298.15 K, from a machine-learned potential, ±0.5 kcal/mol)

radical	anion	electron affinity (kcal/mol)
[NH]NC1CCSCO1	[NH-]NC1CCSCO1	9.3